Computed reaction enthalpies from bond strengths (isolated molecules, 298.15 K, bond dissociation enthalpies in kJ/mol, ±2 kJ/mol):

CSC(O)C(=O)OCCN + Cl (hydrogen chloride) → NCCCl + CSC(O)C(=O)O
Broken: C-O in CSC(O)C(=O)OCCN 367.5, Cl-H in Cl (hydrogen chloride) 431.1
Formed: C-Cl in NCCCl 359.6, O-H in CSC(O)C(=O)O 443.7
ΔH = 798.6 - 803.3 = -4.7 kJ/mol

CC(C)(C)C1CC(C#N)CCC1S(C)(=O)=O + O (water) → CC(C)(C)O (tert-butanol) + CS(=O)(=O)C1CCC(C#N)CC1
Broken: C-C in CC(C)(C)C1CC(C#N)CCC1S(C)(=O)=O 327.2, O-H in O (water) 496.4
Formed: C-O in CC(C)(C)O (tert-butanol) 402.1, C-H in CS(=O)(=O)C1CCC(C#N)CC1 413.6
ΔH = 823.6 - 815.7 = 7.9 kJ/mol